# Enthalpies of isomers (calculated, gas phase, 298.15 K)

## C7H7F3N2O4S (±0.7 kcal/mol)

isomer: relative enthalpy (kcal/mol)
- Cc1cc(S(N)(=O)=O)nc(O)c1OC(F)(F)F: 0.0
- CC(=O)c1c[nH]c(OC(F)(F)F)c1S(N)(=O)=O: 8.1

## C5H11BO5 (±0.5 kcal/mol)

- COC(C=O)(CB(O)O)OC: 37.2
- O=C(O)CC[C@@H](CO)B(O)O: 0.0
- COCC[C@@H](B(O)O)C(=O)O: 8.6
- C[C@@H](CB(O)O)OC(=O)CO: 6.0
- C[C@@H](CO)OC(=O)CB(O)O: 0.9
- COCCC(=O)OCB(O)O: 18.0

## C2H4ClN (±0.14 kcal/mol)

- C/N=C/Cl: 2.3
- C/N=C\Cl: 0.0

## C14H13NS (±0.7 kcal/mol)

- Nc1ccc([C@@H]2C=C(c3cccs3)C2)cc1: 29.5
- Nc1ccc(C2=C[C@@H](c3cccs3)C2)cc1: 29.1
- c1ccc(Sc2cccc3c2CCN3)cc1: 0.0
- C=C(/C=C/c1cccs1)c1ccc(N)cc1: 19.3
- CS[C@H]1C=C[C@H](c2ccc(C#N)cc2)C=C1: 23.1